Acidities, calculated (gas phase, 298.15 K, machine-learned potential, ±0.02 eV)

**CC(=O)NCC=CCNC(C)=O**

ion formed: atom, deprotonation enthalpy (eV)
- CC(=O)[N-]CC=CCNC(C)=O: N, 14.920
- [CH2-]C(=O)NCC=CCNC(C)=O: C, 15.902

**CC(=O)NCC=CCN[N+](=O)[O-]**

- CC(=O)NCC=CC[N-][N+](=O)[O-]: N, 14.691
- CC(=O)[N-]CC=CCN[N+](=O)[O-]: N, 14.826
- [CH2-]C(=O)NCC=CCN[N+](=O)[O-]: C, 15.601